**Calculated bond lengths and angles of C#CC/C=C/[C@@H]1C[C@@H]1C(C)C (isolated molecules, atoms numbered as in the SMILES, hydrogens last)**

bond	length (Å)
C1#C2	1.205
C2-C3	1.461
C3-C4	1.506
C4=C5	1.333
C5-C6	1.472
C6-C7	1.515
C7-C8	1.496
C8-C9	1.509
C9-C10	1.524
C9-C11	1.524
C8-C6	1.514

angle	value (degrees)
C1-C2-C3	179.5
C2-C3-C4	114.4
C3-C4-C5	125.3
C4-C5-C6	123.8
C5-C6-C7	119.7
C5-C6-C8	121.2
C7-C6-C8	59.2
C6-C7-C8	60.4
C7-C8-C9	121.0
C7-C8-C6	60.4
C9-C8-C6	122.0
C8-C9-C10	110.0
C8-C9-C11	110.6
C10-C9-C11	111.2